# Interaction energies (calculated, gas phase, molecules kept rigid in the shapes that they have in contact, zero with the same shapes far apart, from a machine-learned potential, ±0.1 kcal/mol)

## CC(C)CC=N and hydrogen cyanide, C#N, N···H

distance (Å): energy (kcal/mol)
1.68: -4.0
1.88: -7.0
2.08: -7.7
2.28: -7.3
2.48: -6.5
2.78: -5.2
3.08: -4.0
3.58: -2.7
4.08: -1.8
5.08: -0.9
6.08: -0.5
8.08: -0.2

## CC(=O)CC[SiH3] and pyrrole, c1cc[nH]c1, Si···C

3.49: -6.3
3.69: -8.8
3.89: -9.4
4.09: -9.0
4.29: -8.2
4.59: -6.8
4.89: -5.4
5.39: -3.5
5.89: -2.3
6.89: -0.9
7.89: -0.4
9.89: -0.1

## C[C@@H](N)CN and formamide, NC=O, N···H

1.54: -5.3
1.74: -11.3
1.94: -12.7
2.14: -11.9
2.34: -10.5
2.64: -8.0
2.94: -6.0
3.44: -3.7
3.94: -2.3
4.94: -1.0
5.94: -0.5
7.94: -0.2

## C#CCO and chloromethane, CCl, H···Cl

1.98: -1.9
2.18: -4.2
2.38: -4.8
2.58: -4.5
2.78: -3.9
3.08: -3.0
3.38: -2.2
3.88: -1.3
4.38: -0.8
5.38: -0.3
6.38: -0.1
8.38: 0.0

## ethane, CC and fluorobenzene, Fc1ccccc1, C···C

3.11: -0.7
3.31: -2.0
3.51: -2.3
3.71: -2.2
3.91: -1.9
4.21: -1.4
4.51: -1.0
5.01: -0.6
5.51: -0.3
6.51: -0.1
7.51: -0.1
9.51: 0.0

## acetaldehyde, CC=O and fluorobenzene, Fc1ccccc1, C···F

2.56: -1.7
2.76: -3.1
2.96: -3.4
3.16: -3.3
3.36: -2.9
3.66: -2.3
3.96: -1.8
4.46: -1.1
4.96: -0.8
5.96: -0.4
6.96: -0.2
8.96: -0.1